## Calculated deprotonation enthalpies of COC1CC(N)C(=O)O1 (gas phase, 298.15 K, machine-learned potential, ±0.5 kcal/mol)

ion formed: atom, deprotonation enthalpy (kcal/mol)
COC1C[C-](N)C(=O)O1: C, 366.5
COC1CC([NH-])C(=O)O1: N, 378.9